Calculated bond lengths and angles (isolated molecules, atoms numbered as in the SMILES, hydrogens last):

**COc1cnncc1S(=O)(=O)Nc1ccc([C@@H](N)NC(C)=O)cn1**

| bond | length (Å) |
| --- | --- |
| C1-O2 | 1.427 |
| O2-C3 | 1.337 |
| C3:C4 | 1.401 |
| C4:N5 | 1.330 |
| N5:N6 | 1.329 |
| N6:C7 | 1.332 |
| C7:C8 | 1.390 |
| C8-S9 | 1.765 |
| S9=O10 | 1.420 |
| S9=O11 | 1.423 |
| S9-N12 | 1.643 |
| N12-C13 | 1.415 |
| C13:C14 | 1.395 |
| C14:C15 | 1.383 |
| C15:C16 | 1.396 |
| C16-C17 | 1.511 |
| C17-N18 | 1.445 |
| C17-N19 | 1.462 |
| N19-C20 | 1.362 |
| C20-C21 | 1.507 |
| C20=O22 | 1.220 |
| C16:C23 | 1.388 |
| C23:N24 | 1.339 |
| C8:C3 | 1.389 |
| N24:C13 | 1.328 |
| C1-H25 | 1.089 |
| C1-H26 | 1.083 |
| C1-H27 | 1.089 |
| C4-H28 | 1.079 |
| C7-H29 | 1.080 |
| N12-H30 | 1.014 |
| C14-H31 | 1.078 |
| C15-H32 | 1.082 |
| C17-H33 | 1.091 |
| N18-H34 | 1.012 |
| N18-H35 | 1.013 |
| N19-H36 | 1.005 |
| C21-H37 | 1.088 |
| C21-H38 | 1.088 |
| C21-H39 | 1.087 |
| C23-H40 | 1.080 |

| angle | value (degrees) |
| --- | --- |
| C1-O2-C3 | 117.5 |
| O2-C3-C4 | 125.2 |
| O2-C3-C8 | 118.9 |
| C4-C3-C8 | 115.9 |
| C3-C4-N5 | 123.5 |
| C4-N5-N6 | 120.6 |
| N5-N6-C7 | 118.6 |
| N6-C7-C8 | 123.9 |
| C7-C8-S9 | 120.4 |
| C7-C8-C3 | 117.6 |
| S9-C8-C3 | 122.0 |
| C8-S9-O10 | 109.3 |
| C8-S9-O11 | 106.3 |
| C8-S9-N12 | 104.0 |

**COc1cnnn1[C@@H](NCN)C(C)=O**

| bond | length (Å) |
| --- | --- |
| C1-O2 | 1.425 |
| O2-C3 | 1.335 |
| C3:C4 | 1.374 |
| C4:N5 | 1.364 |
| N5:N6 | 1.297 |
| N6:N7 | 1.356 |
| N7-C8 | 1.455 |
| C8-N9 | 1.425 |
| N9-C10 | 1.464 |
| C10-N11 | 1.441 |
| C8-C12 | 1.537 |
| C12-C13 | 1.501 |
| C12=O14 | 1.207 |
| N7:C3 | 1.347 |
| C1-H15 | 1.090 |
| C1-H16 | 1.090 |
| C1-H17 | 1.083 |
| C4-H18 | 1.074 |
| C8-H19 | 1.101 |
| N9-H20 | 1.013 |
| C10-H21 | 1.096 |
| C10-H22 | 1.089 |
| N11-H23 | 1.012 |
| N11-H24 | 1.012 |
| C13-H25 | 1.089 |
| C13-H26 | 1.090 |
| C13-H27 | 1.085 |

| angle | value (degrees) |
| --- | --- |
| C1-O2-C3 | 113.6 |
| O2-C3-C4 | 135.3 |
| O2-C3-N7 | 119.4 |
| C4-C3-N7 | 105.3 |
| C3-C4-N5 | 107.6 |
| C4-N5-N6 | 109.5 |
| N5-N6-N7 | 107.6 |
| N6-N7-C8 | 120.6 |
| N6-N7-C3 | 110.0 |
| C8-N7-C3 | 129.0 |
| N7-C8-N9 | 112.4 |
| N7-C8-C12 | 110.5 |
| N9-C8-C12 | 111.3 |
| C8-N9-C10 | 115.3 |

**COc1cnnnc1Br**

| bond | length (Å) |
| --- | --- |
| C1-O2 | 1.426 |
| O2-C3 | 1.333 |
| C3:C4 | 1.384 |
| C4:N5 | 1.340 |
| N5:N6 | 1.308 |
| N6:N7 | 1.336 |
| N7:C8 | 1.314 |
| C8-Br9 | 1.874 |
| C8:C3 | 1.398 |
| C1-H10 | 1.090 |
| C1-H11 | 1.089 |
| C1-H12 | 1.083 |
| C4-H13 | 1.079 |

| angle | value (degrees) |
| --- | --- |
| C1-O2-C3 | 116.7 |
| O2-C3-C4 | 126.8 |
| O2-C3-C8 | 119.4 |
| C4-C3-C8 | 113.8 |
| C3-C4-N5 | 122.0 |
| C4-N5-N6 | 120.6 |
| N5-N6-N7 | 120.6 |
| N6-N7-C8 | 120.2 |
| N7-C8-Br9 | 117.5 |
| N7-C8-C3 | 122.6 |
| Br9-C8-C3 | 119.9 |

**COc1cnnnc1C(=O)[C@@H]1CCCS[C@@H]1P(C)C**

| bond | length (Å) |
| --- | --- |
| C1-O2 | 1.424 |
| O2-C3 | 1.332 |
| C3:C4 | 1.384 |
| C4:N5 | 1.340 |
| N5:N6 | 1.310 |
| N6:N7 | 1.330 |
| N7:C8 | 1.326 |
| C8-C9 | 1.508 |
| C9=O10 | 1.209 |
| C9-C11 | 1.517 |
| C11-C12 | 1.532 |
| C12-C13 | 1.528 |
| C13-C14 | 1.519 |
| C14-S15 | 1.810 |
| S15-C16 | 1.812 |
| C16-P17 | 1.866 |
| P17-C18 | 1.836 |
| P17-C19 | 1.835 |
| C8:C3 | 1.398 |
| C16-C11 | 1.544 |
| C1-H20 | 1.090 |
| C1-H21 | 1.090 |
| C1-H22 | 1.083 |
| C4-H23 | 1.079 |
| C11-H24 | 1.096 |
| C12-H25 | 1.094 |
| C12-H26 | 1.090 |
| C13-H27 | 1.088 |
| C13-H28 | 1.093 |
| C14-H29 | 1.092 |
| C14-H30 | 1.089 |
| C16-H31 | 1.097 |
| C18-H32 | 1.090 |
| C18-H33 | 1.092 |
| C18-H34 | 1.088 |
| C19-H35 | 1.090 |
| C19-H36 | 1.087 |
| C19-H37 | 1.092 |

| angle | value (degrees) |
| --- | --- |
| C1-O2-C3 | 116.7 |
| O2-C3-C4 | 126.6 |
| O2-C3-C8 | 118.8 |
| C4-C3-C8 | 114.5 |
| C3-C4-N5 | 121.9 |
| C4-N5-N6 | 120.8 |
| N5-N6-N7 | 120.4 |
| N6-N7-C8 | 120.9 |
| N7-C8-C9 | 115.5 |
| N7-C8-C3 | 121.6 |
| C9-C8-C3 | 122.8 |
| C8-C9-O10 | 118.6 |
| C8-C9-C11 | 117.1 |
| O10-C9-C11 | 124.1 |

**COc1cnnnc1C(=O)[C@@H]1CCCS[C@H]1P(C)C**

| bond | length (Å) |
| --- | --- |
| C1-O2 | 1.424 |
| O2-C3 | 1.329 |
| C3:C4 | 1.388 |
| C4:N5 | 1.337 |
| N5:N6 | 1.314 |
| N6:N7 | 1.326 |
| N7:C8 | 1.330 |
| C8-C9 | 1.507 |
| C9=O10 | 1.211 |
| C9-C11 | 1.520 |
| C11-C12 | 1.530 |
| C12-C13 | 1.522 |
| C13-C14 | 1.518 |
| C14-S15 | 1.807 |
| S15-C16 | 1.811 |
| C16-P17 | 1.861 |
| P17-C18 | 1.833 |
| P17-C19 | 1.834 |
| C8:C3 | 1.401 |
| C16-C11 | 1.544 |
| C1-H20 | 1.083 |
| C1-H21 | 1.090 |
| C1-H22 | 1.090 |
| C4-H23 | 1.079 |
| C11-H24 | 1.090 |
| C12-H25 | 1.091 |
| C12-H26 | 1.092 |
| C13-H27 | 1.092 |
| C13-H28 | 1.092 |
| C14-H29 | 1.089 |
| C14-H30 | 1.092 |
| C16-H31 | 1.096 |
| C18-H32 | 1.090 |
| C18-H33 | 1.089 |
| C18-H34 | 1.089 |
| C19-H35 | 1.090 |
| C19-H36 | 1.089 |
| C19-H37 | 1.090 |

| angle | value (degrees) |
| --- | --- |
| C1-O2-C3 | 117.0 |
| O2-C3-C4 | 125.6 |
| O2-C3-C8 | 119.9 |
| C4-C3-C8 | 114.4 |
| C3-C4-N5 | 122.3 |
| C4-N5-N6 | 120.5 |
| N5-N6-N7 | 120.3 |
| N6-N7-C8 | 121.6 |
| N7-C8-C9 | 115.9 |
| N7-C8-C3 | 120.9 |
| C9-C8-C3 | 123.2 |
| C8-C9-O10 | 120.0 |
| C8-C9-C11 | 117.8 |
| O10-C9-C11 | 122.2 |

**COc1cnns1**

| bond | length (Å) |
| --- | --- |
| C1-O2 | 1.426 |
| O2-C3 | 1.335 |
| C3:C4 | 1.374 |
| C4:N5 | 1.363 |
| N5:N6 | 1.281 |
| N6:S7 | 1.701 |
| S7:C3 | 1.704 |
| C1-H8 | 1.090 |
| C1-H9 | 1.090 |
| C1-H10 | 1.083 |
| C4-H11 | 1.076 |

| angle | value (degrees) |
| --- | --- |
| C1-O2-C3 | 114.5 |
| O2-C3-C4 | 130.8 |
| O2-C3-S7 | 121.0 |
| C4-C3-S7 | 108.2 |
| C3-C4-N5 | 113.5 |
| C4-N5-N6 | 114.8 |
| N5-N6-S7 | 111.4 |
| N6-S7-C3 | 92.1 |